Isomers of C7H9F3O2 (calculated, gas phase, 298.15 K, from a machine-learned potential, ±0.5 kcal/mol):

isomer,relative enthalpy (kcal/mol)
FC(F)(F)O[C@@H]1O[C@H]1C1CCC1,64.8
CC(=O)C[C@@H]1C[C@@H]1OC(F)(F)F,42.7
O=C(O)[C@@H]1CCC[C@H]1C(F)(F)F,0.0